## Bond dissociation enthalpy by substituent, calculated (gas phase, 298.15 K, from a machine-learned potential, ±0.5 kcal/mol)

| substituent | molecule | product | bond dissociation enthalpy (kcal/mol) |
| --- | --- | --- | --- |
| acetoxy | CC(=O)Oc1ccncc1F | CC(=O)Oc1[c]cncc1F + [H] | 115.0 |
| H | 3-fluoropyridine, Fc1cccnc1 | Fc1c[c]cnc1 + [H] | 113.1 |
| dimethylamino | CN(C)c1ccncc1F | CN(C)c1[c]cncc1F + [H] | 112.2 |
| hydroxy | Oc1ccncc1F | Oc1[c]cncc1F + [H] | 115.2 |
| carbamoyl | NC(=O)c1ccncc1F | NC(=O)c1[c]cncc1F + [H] | 115.8 |
| methylthio | CSc1ccncc1F | CSc1[c]cncc1F + [H] | 113.8 |
| mercapto | Fc1cnccc1S | Fc1cnc[c]c1S + [H] | 113.7 |
| methoxy | COc1ccncc1F | COc1[c]cncc1F + [H] | 113.0 |
| bromo | Fc1cnccc1Br | Fc1cnc[c]c1Br + [H] | 114.2 |
| aminomethyl | NCc1ccncc1F | NCc1[c]cncc1F + [H] | 113.0 |
| fluoro | Fc1ccncc1F | Fc1[c]cncc1F + [H] | 115.3 |
| chloro | Fc1cnccc1Cl | Fc1cnc[c]c1Cl + [H] | 114.7 |
| methyl | Cc1ccncc1F | Cc1[c]cncc1F + [H] | 113.0 |
| amino | Nc1ccncc1F | Nc1[c]cncc1F + [H] | 113.6 |
| acetyl | CC(=O)c1ccncc1F | CC(=O)c1[c]cncc1F + [H] | 114.9 |
| ethyl | CCc1ccncc1F | CCc1[c]cncc1F + [H] | 113.0 |
| isopropyl | CC(C)c1ccncc1F | CC(C)c1[c]cncc1F + [H] | 112.4 |
| acetamido | CC(=O)Nc1ccncc1F | CC(=O)Nc1[c]cncc1F + [H] | 114.0 |
| benzyl | Fc1cnccc1Cc1ccccc1 | Fc1cnc[c]c1Cc1ccccc1 + [H] | 112.9 |
| cyano | N#Cc1ccncc1F | N#Cc1[c]cncc1F + [H] | 115.0 |

| substituent | molecule | product | bond dissociation enthalpy (kcal/mol) |
| --- | --- | --- | --- |
| ethyl | CCCNC(=O)OCO | CCCNC(=O)O[CH]O + [H] | 98.0 |
| dimethylamino | CN(C)CNC(=O)OCO | CN(C)CNC(=O)O[CH]O + [H] | 97.9 |
| hydroxy | O=C(NCO)OCO | O=C(NCO)O[CH]O + [H] | 98.2 |
| ethynyl | C#CCNC(=O)OCO | C#CCNC(=O)O[CH]O + [H] | 98.2 |
| isopropyl | CC(C)CNC(=O)OCO | CC(C)CNC(=O)O[CH]O + [H] | 97.9 |
| bromo | O=C(NCBr)OCO | O=C(NCBr)O[CH]O + [H] | 98.6 |
| acetoxy | CC(=O)OCNC(=O)OCO | CC(=O)OCNC(=O)O[CH]O + [H] | 98.3 |
| hydroxymethyl | O=C(NCCO)OCO | O=C(NCCO)O[CH]O + [H] | 97.9 |
| methoxycarbonyl | COC(=O)CNC(=O)OCO | COC(=O)CNC(=O)O[CH]O + [H] | 98.0 |
| trifluoromethyl | O=C(NCC(F)(F)F)OCO | O=C(NCC(F)(F)F)O[CH]O + [H] | 98.5 |
| acetamido | CC(=O)NCNC(=O)OCO | CC(=O)NCNC(=O)O[CH]O + [H] | 98.0 |
| tert-butyl | CC(C)(C)CNC(=O)OCO | CC(C)(C)CNC(=O)O[CH]O + [H] | 98.0 |
| methylthio | CSCNC(=O)OCO | CSCNC(=O)O[CH]O + [H] | 98.2 |
| vinyl | C=CCNC(=O)OCO | C=CCNC(=O)O[CH]O + [H] | 98.1 |
| methylsulfonyl | CS(=O)(=O)CNC(=O)OCO | CS(=O)(=O)CNC(=O)O[CH]O + [H] | 98.4 |
| chloro | O=C(NCCl)OCO | O=C(NCCl)O[CH]O + [H] | 98.5 |
| phenyl | O=C(NCc1ccccc1)OCO | O=C(NCc1ccccc1)O[CH]O + [H] | 98.6 |
| carboxy | O=C(O)CNC(=O)OCO | O=C(O)CNC(=O)O[CH]O + [H] | 98.9 |
| formyl | O=CCNC(=O)OCO | O=CCNC(=O)O[CH]O + [H] | 98.1 |
| aminomethyl | NCCNC(=O)OCO | NCCNC(=O)O[CH]O + [H] | 97.8 |

| substituent | molecule | product | bond dissociation enthalpy (kcal/mol) |
| --- | --- | --- | --- |
| phenoxy | COC(O)(COc1ccccc1)CC(=O)O | COC(O)([CH]Oc1ccccc1)CC(=O)O + [H] | 94.4 |
| 4-aminophenyl | COC(O)(CC(=O)O)Cc1ccc(N)cc1 | COC(O)([CH]c1ccc(N)cc1)CC(=O)O + [H] | 88.4 |
| 2-hydroxyethyl | COC(O)(CCCO)CC(=O)O | COC(O)([CH]CCO)CC(=O)O + [H] | 99.2 |
| 4-nitrophenyl | COC(O)(CC(=O)O)Cc1ccc([N+](=O)[O-])cc1 | COC(O)([CH]c1ccc([N+](=O)[O-])cc1)CC(=O)O + [H] | 89.8 |
| mercapto | COC(O)(CS)CC(=O)O | COC(O)([CH]S)CC(=O)O + [H] | 92.6 |
| H | COC(C)(O)CC(=O)O | [CH2]C(O)(CC(=O)O)OC + [H] | 103.2 |